Enthalpies of isomers (computed, gas phase, 298.15 K, machine-learned potential, ±0.3 kcal/mol):

**C6H5F3O**

isomer	relative enthalpy (kcal/mol)
O=CCC#CCC(F)(F)F	13.4
CC#C/C=C\OC(F)(F)F	19.6
C=C/C=C/C(=O)C(F)(F)F	0.0
C#C[C@H](C=O)CC(F)(F)F	15.2

**C12H12O3**

isomer	relative enthalpy (kcal/mol)
C=C(CO/C=C\C=O)Oc1ccccc1	2.3
C=C(CO/C=C/C=O)Oc1ccccc1	0.0